Enthalpies of isomers (computed, isolated molecules, 298.15 K):

C12H17N5O3S2 (±0.3 kcal/mol)

isomer: enthalpy above the lowest of these (kcal/mol)
CS[C@]12CCCC[C@@H](NC(=O)COC(=O)c3nn[nH]n3)[C@@H]1S2: 15.0
CS[C@]12CCCC[C@H](NC(=O)COC(=O)c3nn[nH]n3)[C@H]1S2: 0.0
CS[C@]12CCCC[C@H](NC(=O)COC(=O)c3nn[nH]n3)[C@@H]1S2: 13.2
CS[C@]12CCCC[C@@H](NC(=O)COC(=O)c3nn[nH]n3)[C@H]1S2: 2.3

C13H11NO3S (±0.3 kcal/mol)

O=[N+]([O-])c1ccc(/C=C/OCc2cccs2)cc1: 0.7
O=[N+]([O-])c1ccc(/C=C\OCc2cccs2)cc1: 0.0

C16H13FS (±0.3 kcal/mol)

Fc1ccc(/C=C/C=C\C=C\c2cccs2)cc1: 1.3
Fc1ccc(/C=C/C=C/C=C\c2cccs2)cc1: 2.1
Fc1ccc(/C=C/C=C\C=C/c2cccs2)cc1: 4.0
Fc1ccc(/C=C/C=C/C=C/c2cccs2)cc1: 0.0

C8H12O3 (±0.5 kcal/mol)

CO/C=C(\CC(=O)O)C1CC1: 33.3
COC/C=C/C=C/CC(=O)O: 26.7
CC#CCC(=O)[C@H](O)COC: 56.3
C=C[C@H](CC(C)=O)OC(C)=O: 8.9
COC(Cc1ccco1)OC: 37.0
COC/C=C/C(=O)C[C@H]1CO1: 60.6
COCC1=C[C@H](OC(C)=O)C1: 43.2
C=C[C@H](C)O/C=C\OC(C)=O: 34.2
C=C(C)/C=C(\O)CCC(=O)O: 6.2
O=C(O)[C@H](CC1CC1)[C@@H]1CO1: 38.0
CC(=O)/C=C/[C@H](O)CC(C)=O: 14.6
CC(=O)[C@H]1C[C@@H](O)CCC1=O: 0.0

C5H8ClNO3 (±0.2 kcal/mol)

O=C(CCCl)O/N=C\CO: 1.0
O=C(CCCl)O/N=C/CO: 0.0

C12H13NO4 (±0.3 kcal/mol)

CC(=O)C/C=C/OCc1ccc([N+](=O)[O-])cc1: 0.0
CC(=O)C/C=C\OCc1ccc([N+](=O)[O-])cc1: 0.1

C9H11F3N4O4S (±0.9 kcal/mol)

Nc1nnc(S(=O)(=O)[C@H]2CCCOC2)c(OC(F)(F)F)n1: 24.4
Cn1cnnc1S(=O)(=O)N(C(=O)OC1CCC1)C(F)(F)F: 36.6
CC(=O)N[C@H](N)c1cncc(S(=O)(=O)COC(F)(F)F)n1: 0.0
COC(=O)c1nc(NO)c(S)c(NN)c1COC(F)(F)F: 41.8

C13H16N2O2 (±0.7 kcal/mol)

CN(C)C1=CCC[C@H]1c1ccc([N+](=O)[O-])cc1: 9.1
NC[C@H]1C=CCC[C@@H]1c1ccc([N+](=O)[O-])cc1: 0.0